## Electron affinities of radicals (calculated, isolated molecules, 298.15 K, ±0.5 kcal/mol)

radical	anion	electron affinity (kcal/mol)
O=[N+]([O-])C1=CN=C(C=Cc2ccncn2)[N]1	O=[N+]([O-])c1cnc(C=Cc2ccncn2)[n-]1	87.2
O=[N+]([O-])C1=N[N]N=C1	O=[N+]([O-])c1cn[n-]n1	106.7